Calculated conformers of O/N=C\c1ccc(C(F)(F)F)cn1 (isolated molecules, atoms numbered as in the SMILES, hydrogens last, from a machine-learned potential, ±0.4 kJ/mol)

conformer: shape | relative energy (kJ/mol)
- 1: H14-O1-N2-C3 0°; N2-C3-C4-C5 -180°; C6-C7-C8-F9 -95°; hydrogen bond O1-H···N13 1.75 Å | 0.0
- 2: H14-O1-N2-C3 -180°; N2-C3-C4-C5 1°; C6-C7-C8-F9 -151° | 1.0
- 3: H14-O1-N2-C3 178°; N2-C3-C4-C5 -160°; C6-C7-C8-F9 -96° | 21.3